# Bonds broken and formed (calculated, gas phase, 298.15 K, bond dissociation enthalpies in kJ/mol, ±2 kJ/mol)

O=C1CCC(C(F)(F)F)O1 + OO → O=C1OC(C(F)(F)F)CC1O + O
Broken: C-H in O=C1CCC(C(F)(F)F)O1 399, O-O in OO 210
Formed: C-O in O=C1OC(C(F)(F)F)CC1O 374, H-O in O 496
ΔH = 609 - 870 = -261 kJ/mol

COc1ncncc1C(C)c1cncc2nnc(O)cc12 + ClCl → Cl + CC(c1cncnc1OCCl)c1cncc2nnc(O)cc12
Broken: H-C in COc1ncncc1C(C)c1cncc2nnc(O)cc12 416, Cl-Cl in ClCl 242
Formed: H-Cl in Cl 431, C-Cl in CC(c1cncnc1OCCl)c1cncc2nnc(O)cc12 343
ΔH = 658 - 774 = -116 kJ/mol

CC(CCF)Cc1ccccc1 + Cl → Clc1ccccc1 + CC(C)CCF
Broken: C-C in CC(CCF)Cc1ccccc1 431, Cl-H in Cl 431
Formed: C-Cl in Clc1ccccc1 405, C-H in CC(C)CCF 423
ΔH = 862 - 828 = 34 kJ/mol